Computed positions (Å), a relaxed molecule. Atoms in the order of the SMILES, hydrogens last

C=C[C@H](N=C=O)c1cccs1

Double bonds: C1=C2, N4=C5, C5=O6
Aromatic bonds: C7:C8, C7:S11, C8:C9, C9:C10, C10:S11

18
C=C[C@H](N=C=O)c1cccs1
C -0.431 2.506 -1.347
C 0.518 1.679 -0.922
C 0.518 0.188 -1.122
N -0.597 -0.232 -1.957
C -1.561 -0.918 -1.717
O -2.528 -1.565 -1.614
C 0.537 -0.530 0.200
C -0.036 -0.140 1.380
C 0.115 -1.109 2.409
C 0.799 -2.214 1.988
S 1.260 -2.083 0.347
H -0.359 3.568 -1.166
H -1.290 2.140 -1.891
H 1.378 2.056 -0.382
H 1.425 -0.072 -1.672
H -0.544 0.805 1.500
H -0.262 -0.990 3.412
H 1.059 -3.091 2.555